Computed conformers (gas phase, atoms numbered as in the SMILES, hydrogens last, ±0.1 kcal/mol)

CS/C=C\[C@H]([SiH3])C=O:

| conformer | shape | ΔE (kcal/mol) |
| --- | --- | --- |
| 1 | C1-S2-C3-C4 -156°; C3-C4-C5-Si6 -87°; C4-C5-C7-O8 19° | 0.00 |
| 2 | C1-S2-C3-C4 -158°; C3-C4-C5-Si6 -93°; C4-C5-C7-O8 -152° | 1.05 |

C[Si](C)(C)[C@H](C=O)/C=C/B(O)O:

| conformer | shape | ΔE (kcal/mol) |
| --- | --- | --- |
| 1 | C1-Si2-C5-C6 74°; Si2-C5-C6-O7 -92°; Si2-C5-C8-C9 -91°; C8-C9-B10-O11 -175°; C9-B10-O11-H26 -180° | 0.00 |
| 2 | C1-Si2-C5-C6 62°; Si2-C5-C6-O7 87°; Si2-C5-C8-C9 -96°; C8-C9-B10-O11 -1°; C9-B10-O11-H26 180° | 0.54 |
| 3 | C1-Si2-C5-C6 65°; Si2-C5-C6-O7 86°; Si2-C5-C8-C9 -95°; C8-C9-B10-O11 7°; C9-B10-O11-H26 3° | 1.39 |

C[Si](C)(C)[C@H](C=O)/C=C\B(O)O:

| conformer | shape | ΔE (kcal/mol) |
| --- | --- | --- |
| 1 | C1-Si2-C5-C6 -52°; Si2-C5-C6-O7 -93°; Si2-C5-C8-C9 -96°; C8-C9-B10-O11 -1°; C9-B10-O11-H26 -179° | 0.00 |
| 2 | C1-Si2-C5-C6 -53°; Si2-C5-C6-O7 89°; Si2-C5-C8-C9 -94°; C8-C9-B10-O11 -41°; C9-B10-O11-H26 -6° | 2.71 |
| 3 | C1-Si2-C5-C6 -171°; Si2-C5-C6-O7 -93°; Si2-C5-C8-C9 -95°; C8-C9-B10-O11 -2°; C9-B10-O11-H26 -178° | 3.08 |
| 4 | C1-Si2-C5-C6 -60°; Si2-C5-C6-O7 87°; Si2-C5-C8-C9 -97°; C8-C9-B10-O11 3°; C9-B10-O11-H26 -178° | 3.59 |

C[Si](C)(C)[C@H](C=O)/C=C\Br:

| conformer | shape | ΔE (kcal/mol) |
| --- | --- | --- |
| 1 | C1-Si2-C5-C6 -170°; Si2-C5-C6-O7 -95°; Si2-C5-C8-C9 -97° | 0.00 |
| 2 | C1-Si2-C5-C6 -60°; Si2-C5-C6-O7 85°; Si2-C5-C8-C9 -98° | 1.18 |
| 3 | C1-Si2-C5-C6 171°; Si2-C5-C6-O7 26°; Si2-C5-C8-C9 88° | 4.11 |

C[Si](C)(C)[C@H](C=O)/C=C/C(F)(F)F:

| conformer | shape | ΔE (kcal/mol) |
| --- | --- | --- |
| 1 | C1-Si2-C5-C6 -168°; Si2-C5-C6-O7 -92°; Si2-C5-C8-C9 -93°; C8-C9-C10-F11 1° | 0.00 |
| 2 | C1-Si2-C5-C6 -175°; Si2-C5-C6-O7 -92°; Si2-C5-C8-C9 92°; C8-C9-C10-F11 -1° | 0.54 |

C[Si](C)(C)[C@H](C=O)/C=C\C(F)(F)F:

| conformer | shape | ΔE (kcal/mol) |
| --- | --- | --- |
| 1 | C1-Si2-C5-C6 -49°; Si2-C5-C6-O7 -93°; Si2-C5-C8-C9 -93°; C8-C9-C10-F11 118° | 0.00 |
| 2 | C1-Si2-C5-C6 -170°; Si2-C5-C6-O7 -92°; Si2-C5-C8-C9 -108°; C8-C9-C10-F11 -63° | 0.34 |
| 3 | C1-Si2-C5-C6 173°; Si2-C5-C6-O7 84°; Si2-C5-C8-C9 -94°; C8-C9-C10-F11 123° | 1.29 |